Electron affinities of radicals (computed, gas phase, 298.15 K, machine-learned potential, ±0.6 kcal/mol)

radical: anion; electron affinity (kcal/mol)
FC(F)(F)c1ccc(COC(=S)C[S])cc1: FC(F)(F)c1ccc(COC(=S)C[S-])cc1; 64.7